# Hydration of the carbonyl group with O by substituent, computed (gas phase, 298.15 K, from a machine-learned potential, ±0.7 kcal/mol)

substituent: molecule | product | reaction enthalpy (kcal/mol)
phenoxy: O=C(O)C(=O)COc1ccccc1 | O=C(O)C(O)(O)COc1ccccc1 | -10.2
ethyl: CCCC(=O)C(=O)O | CCCC(O)(O)C(=O)O | -5.4
methyl: CCC(=O)C(=O)O | CCC(O)(O)C(=O)O | -6.3
chloro: O=C(O)C(=O)CCl | O=C(O)C(O)(O)CCl | -10.2
trifluoromethyl: O=C(O)C(=O)CC(F)(F)F | O=C(O)C(O)(O)CC(F)(F)F | -8.6